Reaction energies, calculated (gas phase, 298.15 K, machine-learned potential, ±0.6 kcal/mol):

| reaction | type | ΔH (kcal/mol) | ΔG (kcal/mol) |
| --- | --- | --- | --- |
| methylsulfinylbenzene (CS(=O)c1ccccc1) + chlorine (ClCl) ⇌ O=S(CCl)c1ccccc1 + hydrogen chloride (Cl) | chlorination of a saturated carbon | -24.9 | -24.3 |
| methylsulfinylbenzene (CS(=O)c1ccccc1) + chlorine (ClCl) ⇌ CS(=O)c1ccc(Cl)cc1 + hydrogen chloride (Cl) | chlorination of the aromatic ring | -28.9 | -28.5 |
| methylthiobenzene (CSc1ccccc1) + chlorine (ClCl) ⇌ ClCSc1ccccc1 + hydrogen chloride (Cl) | chlorination of a saturated carbon | -27.5 | -26.7 |
| methylthiobenzene (CSc1ccccc1) + hydrogen peroxide (OO) ⇌ methylsulfinylbenzene (CS(=O)c1ccccc1) + water (O) | oxidation of the sulfur atom with hydrogen peroxide | -51.6 | -49.9 |